Computed conformers of Cc1ccc(/C=N\N)cc1 (gas phase, atoms numbered as in the SMILES, hydrogens last, ±0.1 kcal/mol)

conformer: shape | ΔE (kcal/mol)
- 1: C4-C5-C6-N7 -37°; C6-N7-N8-H17 -155° | 0.00
- 2: C4-C5-C6-N7 -67°; C6-N7-N8-H17 26° | 1.91